Reaction thermochemistry, calculated (gas phase, 298.15 K, machine-learned potential, ±2 kJ/mol):

reaction: ΔH (kJ/mol)
Cc1ccnnc1S + ClCl (chlorine) = Sc1nnccc1CCl + Cl (hydrogen chloride): -101.7
Cc1ccnnc1S + ClCl (chlorine) = Cc1c(Cl)cnnc1S + Cl (hydrogen chloride): -118.1
CC(C)Oc1nnsn1 + C (methane) = CC (ethane) + CCOc1nnsn1: 27.3
CC(C)Oc1nnsn1 + ClCl (chlorine) = CC(C)(Cl)Oc1nnsn1 + Cl (hydrogen chloride): -116.4
COCC(C)(C)C(=O)O + ClCl (chlorine) = COCC(C)(CCl)C(=O)O + Cl (hydrogen chloride): -118.6
COCC(C)(C)C(=O)O + ClCl (chlorine) = CC(C)(COCCl)C(=O)O + Cl (hydrogen chloride): -135.4
CC(CN)C(F)F + C (methane) = CCC(F)F + CCN (ethylamine): 17.9
CC(CN)C(F)F + ClCl (chlorine) = NCC(CCl)C(F)F + Cl (hydrogen chloride): -115.3
COC=CP + BrBr (bromine) = COC(Br)C(P)Br: -109.1
COC=CP + [H][H] (hydrogen) = COCCP: -107.0
CN=CCBr + C (methane) = CBr (bromomethane) + CC=NC: 10.1
CN=CCBr + [H][H] (hydrogen) = CNCCBr: -90.1
CC=CC(C)C + [H][H] (hydrogen) = CCCC(C)C: -114.8
CC=CC(C)C + C (methane) = CC=CC + CCC (propane): 16.8
C#CC(C=C)CCC=C + Cl (hydrogen chloride) = C#CC(CCCl)CCC=C: -64.5
C#CC(C=C)CCC=C + [H][H] (hydrogen) = C=CCCC(C=C)C=C: -169.1
CNC(=O)CCl + O (water) = CN (methylamine) + O=C(O)CCl: 44.3
CNC(=O)CCl + ClCl (chlorine) = CNC(=O)C(Cl)Cl + Cl (hydrogen chloride): -97.5
Cc1cc(N)no1 + O[N+](=O)[O-] (nitric acid) = Cc1onc(N)c1[N+](=O)[O-] + O (water): -122.1
Cc1cc(N)no1 + ClCl (chlorine) = Nc1cc(CCl)on1 + Cl (hydrogen chloride): -98.5
CC(=S)CC(=O)O + ClCl (chlorine) = CC(=S)C(Cl)C(=O)O + Cl (hydrogen chloride): -99.3
CC(=S)CC(=O)O + C (methane) = CC(=O)O (acetic acid) + CC(C)=S: -0.7
C#CCC(=S)OCO + C (methane) = C#CCC (ethylacetylene) + OCOC=S: 24.9
C#CCC(=S)OCO + [H][H] (hydrogen) = C=CCC(=S)OCO: -177.4